Electron affinities of radicals (computed, gas phase, 298.15 K, from a machine-learned potential, ±0.5 kcal/mol)

radical: anion, electron affinity (kcal/mol)
- N#C[C](O)C(=O)OCC=O: N#C[C-](O)C(=O)OCC=O, 57.0
- N#CC(O)C(=O)O[CH]C=O: N#CC(O)C(=O)O[CH-]C=O, 60.3
- N#CC([O])C(=O)OCC=O: N#CC([O-])C(=O)OCC=O, 82.0
- CSC[N]S(=O)(=O)c1cccc([N+](=O)[O-])c1: CSC[N-]S(=O)(=O)c1cccc([N+](=O)[O-])c1, 86.6